**Computed bonds broken and formed (isolated molecules, 298.15 K, bond dissociation enthalpies in kJ/mol, machine-learned potential, ±2 kJ/mol)**

BrC1CCOCC1 + ClCl (chlorine) -> ClC1COCCC1Br + Cl (hydrogen chloride): ΔH -123 kJ/mol
  broken: C-H in BrC1CCOCC1 408, Cl-Cl in ClCl (chlorine) 242
  formed: C-Cl in ClC1COCCC1Br 342, H-Cl in Cl (hydrogen chloride) 431